## Computed electron affinities of radicals (isolated molecules, 298.15 K, ±0.5 kcal/mol)

radical: anion, electron affinity (kcal/mol)
C1CC2CC[N]CC2C1: C1CC2CC[N-]CC2C1, 20.1
N#CC(N)C(=O)NC[NH]: N#CC(N)C(=O)NC[NH-], 41.0
N#C[C](N)C(=O)NCN: N#C[C-](N)C(=O)NCN, 43.8
C#CC=C[CH]C(=O)O: C#CC=C[CH-]C(=O)O, 47.5
[CH2]C(=O)C=CON=O: [CH2-]C(=O)C=CON=O, 51.8
N#CC([NH])C(=O)NCN: N#CC([NH-])C(=O)NCN, 55.7
[C]#CC=CCC(=O)O: [C-]#CC=CCC(=O)O, 78.7
N#CC(N)C(=O)[N]CN: N#CC(N)C(=O)[N-]CN, 80.2
[C]#Cc1ccc(C(C)CP(C)C)c(OCBr)n1: [C-]#Cc1ccc(C(C)CP(C)C)c(OCBr)n1, 81.4
C#CC=CCC([O])=O: C#CC=CCC(=O)[O-], 84.1
CSc1ncc(C([O])=O)cn1: CSc1ncc(C(=O)[O-])cn1, 94.0